Conformers, computed (gas phase, atoms numbered as in the SMILES, hydrogens last, ±0.4 kJ/mol)

C=C(CO/C=C\C(=O)OC)OC(C)=O

conformer	shape	relative energy (kJ/mol)
1	C1-C2-C3-O4 -15°; C2-C3-O4-C5 -76°; C3-O4-C5-C6 173°; C5-C6-C7-O8 -2°; C6-C7-O9-C10 180°	0.0
2	C1-C2-C3-O4 -140°; C2-C3-O4-C5 69°; C3-O4-C5-C6 -165°; C5-C6-C7-O8 -172°; C6-C7-O9-C10 -179°	1.4
3	C1-C2-C3-O4 -140°; C2-C3-O4-C5 -156°; C3-O4-C5-C6 175°; C5-C6-C7-O8 173°; C6-C7-O9-C10 180°	4.5
4	C1-C2-C3-O4 -11°; C2-C3-O4-C5 -80°; C3-O4-C5-C6 166°; C5-C6-C7-O8 173°; C6-C7-O9-C10 -180°	5.4
5	C1-C2-C3-O4 129°; C2-C3-O4-C5 -81°; C3-O4-C5-C6 167°; C5-C6-C7-O8 175°; C6-C7-O9-C10 180°	5.9

C=C(/C=C/c1ccc(C#N)cc1)C1CC1

conformer	shape	relative energy (kJ/mol)
1	C1-C2-C3-C4 -177°; C3-C4-C5-C6 4°; C1-C2-C13-C14 98°	0.0
2	C1-C2-C3-C4 -37°; C3-C4-C5-C6 168°; C1-C2-C13-C14 -93°	12.0
3	C1-C2-C3-C4 33°; C3-C4-C5-C6 -6°; C1-C2-C13-C14 23°	12.3
4	C1-C2-C3-C4 -34°; C3-C4-C5-C6 163°; C1-C2-C13-C14 98°	14.0

C=C(/C=C\c1ccc(C#N)cc1)C1CC1

conformer	shape	relative energy (kJ/mol)
1	C1-C2-C3-C4 -154°; C3-C4-C5-C6 -143°; C1-C2-C13-C14 -21°	0.0
2	C1-C2-C3-C4 -177°; C3-C4-C5-C6 -120°; C1-C2-C13-C14 -108°	0.5
3	C1-C2-C3-C4 -50°; C3-C4-C5-C6 144°; C1-C2-C13-C14 -92°	2.9
4	C1-C2-C3-C4 -50°; C3-C4-C5-C6 141°; C1-C2-C13-C14 4°	4.9

O=C(N[C@H](O)c1nc2c(o1)NCC2)[C@H]1[C@H]2CCCCN[C@@H]21

conformer	shape	relative energy (kJ/mol)
1	O1-C2-N3-C4 -6°; C2-N3-C4-O5 -63°; N3-C4-O5-H24 66°; N3-C4-C6-N7 -124°; O1-C2-C14-C15 -42°; hydrogen bond O5-H···O1 2.23 Å	0.0
2	O1-C2-N3-C4 -10°; C2-N3-C4-O5 -103°; N3-C4-O5-H24 -106°; N3-C4-C6-N7 106°; O1-C2-C14-C15 -38°; hydrogen bond O5-H···N7 2.15 Å	1.9
3	O1-C2-N3-C4 4°; C2-N3-C4-O5 -91°; N3-C4-O5-H24 -55°; N3-C4-C6-N7 22°; O1-C2-C14-C15 -39°	2.0
4	O1-C2-N3-C4 -4°; C2-N3-C4-O5 -61°; N3-C4-O5-H24 65°; N3-C4-C6-N7 7°; O1-C2-C14-C15 -43°; hydrogen bond O5-H···O1 2.19 Å	3.7

O=C(N[C@H](O)c1nc2c(o1)NCC2)[C@H]1[C@@H]2CCCCN[C@H]21

conformer	shape	relative energy (kJ/mol)
1	O1-C2-N3-C4 -11°; C2-N3-C4-O5 -115°; N3-C4-O5-H24 -110°; N3-C4-C6-N7 111°; O1-C2-C14-C15 117°; hydrogen bond N3-H···N20 2.02 Å; hydrogen bond O5-H···N7 2.12 Å	0.0
2	O1-C2-N3-C4 -5°; C2-N3-C4-O5 -62°; N3-C4-O5-H24 64°; N3-C4-C6-N7 -120°; O1-C2-C14-C15 119°; hydrogen bond N3-H···N20 2.06 Å; hydrogen bond O5-H···O1 2.20 Å	2.9
3	O1-C2-N3-C4 -3°; C2-N3-C4-O5 -60°; N3-C4-O5-H24 64°; N3-C4-C6-N7 5°; O1-C2-C14-C15 -28°; hydrogen bond O5-H···O1 2.15 Å	5.0
4	O1-C2-N3-C4 -12°; C2-N3-C4-O5 -105°; N3-C4-O5-H24 -111°; N3-C4-C6-N7 113°; O1-C2-C14-C15 123°; hydrogen bond N3-H···N20 2.06 Å; hydrogen bond O5-H···N7 2.12 Å	5.0
5	O1-C2-N3-C4 -1°; C2-N3-C4-O5 45°; N3-C4-O5-H24 -50°; N3-C4-C6-N7 -110°; O1-C2-C14-C15 131°; hydrogen bond N3-H···N20 2.04 Å; hydrogen bond O5-H···O1 1.94 Å	6.8

FC(F)(F)Oc1ccc(-c2cccs2)[nH]1

conformer	shape	relative energy (kJ/mol)
1	F1-C2-O5-C6 -178°; C2-O5-C6-C7 -84°; C8-C9-C10-C11 151°	0.0
2	F1-C2-O5-C6 -61°; C2-O5-C6-C7 -1°; C8-C9-C10-C11 -180°	5.0